A relaxed molecule, calculated positions (Å). Atoms in the order of the SMILES, hydrogens last

| atom | x (Å) | y (Å) | z (Å) |
| --- | --- | --- | --- |
| C1 | -2.142 | -0.534 | -2.526 |
| C2 | -2.525 | -0.977 | -1.329 |
| C3 | -1.604 | -1.481 | -0.251 |
| C4 | -0.181 | -1.654 | -0.683 |
| C5 | 0.868 | -0.899 | -0.326 |
| C6 | 2.256 | -1.229 | -0.800 |
| C7 | 0.736 | 0.302 | 0.538 |
| C8 | 1.535 | 0.453 | 1.674 |
| C9 | 1.425 | 1.572 | 2.490 |
| C10 | 0.511 | 2.551 | 2.145 |
| F11 | 0.401 | 3.640 | 2.926 |
| C12 | -0.288 | 2.450 | 1.023 |
| C13 | -0.168 | 1.319 | 0.222 |
| H14 | -1.098 | -0.512 | -2.809 |
| H15 | -2.864 | -0.185 | -3.249 |
| H16 | -3.581 | -0.982 | -1.083 |
| H17 | -1.985 | -2.447 | 0.093 |
| H18 | -1.663 | -0.812 | 0.609 |
| H19 | 0.010 | -2.492 | -1.347 |
| H20 | 2.252 | -2.124 | -1.418 |
| H21 | 2.670 | -0.402 | -1.379 |
| H22 | 2.931 | -1.397 | 0.040 |
| H23 | 2.243 | -0.320 | 1.939 |
| H24 | 2.028 | 1.691 | 3.377 |
| H25 | -0.982 | 3.242 | 0.785 |
| H26 | -0.783 | 1.226 | -0.663 |

Bonds of each atom but hydrogen, with their lengths:
C1: C2 1.333, H14 1.082, H15 1.080
C2: C1 1.333, C3 1.505, H16 1.084
C3: C2 1.505, C4 1.497, H17 1.094, H18 1.091
C4: C3 1.497, C5 1.341, H19 1.086
C5: C4 1.341, C6 1.503, C7 1.485
C6: C5 1.503, H20 1.088, H21 1.091, H22 1.091
C7: C5 1.485, C8 1.397, C13 1.397
C8: C7 1.397, C9 1.389, H23 1.081
C9: C8 1.389, C10 1.383, H24 1.079
C10: C9 1.383, F11 1.345, C12 1.381
F11: C10 1.345
C12: C10 1.381, C13 1.391, H25 1.080
C13: C7 1.397, C12 1.391, H26 1.082

Double bonds: C1=C2, C4=C5
Aromatic bonds: C7:C8, C7:C13, C8:C9, C9:C10, C10:C12, C12:C13

SMILES: C=CC/C=C(/C)c1ccc(F)cc1